Computed enthalpies of isomers (gas phase, 298.15 K, from a machine-learned potential, ±1.1 kJ/mol):

C6H7F2NO3:

| isomer | ΔH relative to the lowest isomer listed (kJ/mol) |
| --- | --- |
| CC(=O)O/C=N/C(=O)CC(F)F | 0 |
| CC(=O)O/C=N\C(=O)CC(F)F | 1 |

C12H22N2O2:

| isomer | ΔH relative to the lowest isomer listed (kJ/mol) |
| --- | --- |
| CN[C@@H]1CC[C@H]2CCCN(C(=O)OC)[C@@]21C | 0 |
| CN[C@@H]1CC[C@@H]2CCCN(C(=O)OC)[C@]21C | 4 |
| CN[C@@H]1CC[C@H]2CCCN(C(=O)OC)[C@]21C | 6 |
| CN[C@@H]1CC[C@@H]2CCCN(C(=O)OC)[C@@]21C | 8 |

C12H14O:

| isomer | ΔH relative to the lowest isomer listed (kJ/mol) |
| --- | --- |
| CC(=O)C/C=C/c1ccc(C)cc1 | 0 |
| CC(=O)C/C=C\c1ccc(C)cc1 | 6 |

C8H13N5O5S2:

| isomer | ΔH relative to the lowest isomer listed (kJ/mol) |
| --- | --- |
| COC(=O)c1nc(C(N)=O)n([C@@H](C)[C@@H](S)S(N)(=O)=O)n1 | 0 |
| COC(=O)c1nc(C(N)=O)n([C@@H](C)[C@H](S)S(N)(=O)=O)n1 | 8 |

C3H7NO2:

| isomer | ΔH relative to the lowest isomer listed (kJ/mol) |
| --- | --- |
| CCNC(=O)O | 0 |
| NCCC(=O)O | 39 |
| CC(=O)[C@@H](N)O | 89 |
| O[C@@H]1NCCO1 | 133 |
| NC[C@@H](O)C=O | 135 |
| O=CCNCO | 156 |
| CCC(=O)NO | 198 |
| CC(C)[N+](=O)[O-] | 321 |
| CCC[N+](=O)[O-] | 334 |
| O=NCCCO | 334 |
| CO[C@@H](C)N=O | 355 |
| N/C=C\COO | 405 |

C13H10N2O2:

| isomer | ΔH relative to the lowest isomer listed (kJ/mol) |
| --- | --- |
| O=C(O)c1cccc(/C=C/c2cccnn2)c1 | 0 |
| O=C(O)c1cccc(/C=C\c2cccnn2)c1 | 15 |